Geometry, calculated (gas phase, Å, at the energy minimum)

35
C14H19NO
O 4.75 2.55 2.75
C 3.86 1.73 2.12
C 6.12 2.32 2.49
H 6.42 1.32 2.78
H -1.01 -2.04 -0.77
H -0.41 0.89 0.07
C 3.22 -0.08 0.67
H -4.16 -3.12 -2.35
C -3.56 -1.16 -1.68
H -2.54 0.61 -0.88
H -2.43 -2.81 -2.53
H -5.66 -1.43 -1.24
C 4.21 0.71 1.24
C -1.23 -0.99 -0.65
H 2.26 2.73 3.12
H 0.50 1.33 2.10
H 6.35 2.47 1.43
C -3.83 -0.50 -3.03
H 5.25 0.51 1.01
N 0.93 -0.69 0.31
H -2.98 -0.62 -3.70
H 6.66 3.05 3.08
C 1.87 0.15 0.93
C -3.29 -2.65 -1.88
C -0.19 -0.18 -0.05
H -4.62 -1.45 0.19
H -4.02 0.57 -2.91
H -4.99 0.08 -0.61
C -2.40 -0.45 -1.04
H -3.10 -3.15 -0.93
C -4.78 -0.98 -0.78
C 2.51 1.95 2.42
C 1.53 1.17 1.83
H -4.71 -0.95 -3.50
H 3.48 -0.88 -0.00

Structure: COc1ccc(/N=C/C=C/C(C)(C)C)cc1